# Electron affinities of radicals (calculated, isolated molecules, 298.15 K, ±0.02 eV)

| radical | anion | electron affinity (eV) |
| --- | --- | --- |
| CC(C)(C)COc1cccc([O])c1 | CC(C)(C)COc1cccc([O-])c1 | 2.275 |
| CC(C)(C)COc1cccc([S])c1 | CC(C)(C)COc1cccc([S-])c1 | 2.383 |